**Calculated electron affinities of radicals (gas phase, 298.15 K, ±3 kJ/mol)**

| radical | anion | electron affinity (kJ/mol) |
| --- | --- | --- |
| FC(F)(F)c1ccc(C2CC[N]2)cc1 | FC(F)(F)c1ccc(C2CC[N-]2)cc1 | 122 |
| [CH2]C(=O)Nc1ccc2ccc(CN)nc2c1 | [CH2-]C(=O)Nc1ccc2ccc(CN)nc2c1 | 212 |
| CC(=O)[N]c1ccc2ccc(CN)nc2c1 | CC(=O)[N-]c1ccc2ccc(CN)nc2c1 | 281 |
| CC(=O)Nc1ccc2ccc(C[NH])nc2c1 | CC(=O)Nc1ccc2ccc(C[NH-])nc2c1 | 136 |
| CC1CCCC(C([NH])=O)N1 | CC1CCCC(C([NH-])=O)N1 | 287 |
| CC1CCCC(C(N)=O)[N]1 | CC1CCCC(C(N)=O)[N-]1 | 142 |